**Bonds broken and formed (computed, isolated molecules, 298.15 K, bond dissociation enthalpies in kJ/mol, machine-learned potential, ±2 kJ/mol)**

CS(=O)CN=CBr + chloromethane (CCl) → methane (C) + CS(=O)C(Cl)N=CBr; broken H-C in CS(=O)CN=CBr 369.8, C-Cl in chloromethane (CCl) 349.7; formed H-C in methane (C) 438.0, C-Cl in CS(=O)C(Cl)N=CBr 291.7; ΔH 719.5 - 729.7 = -10.2 kJ/mol

CCCC(C)C[N+](=O)[O-] + hydrogen sulfide (S) → methanethiol (CS) + CCCCC[N+](=O)[O-]; broken C-C in CCCC(C)C[N+](=O)[O-] 371.1, S-H in hydrogen sulfide (S) 380.5; formed C-S in methanethiol (CS) 311.1, C-H in CCCCC[N+](=O)[O-] 416.8; ΔH 751.6 - 727.9 = 23.7 kJ/mol

C=CCCC(C)C(C)C + hydrogen sulfide (S) → CC(C)C(C)CS + propene (C=CC); broken C-C in C=CCCC(C)C(C)C 309.5, S-H in hydrogen sulfide (S) 380.5; formed C-S in CC(C)C(C)CS 312.4, C-H in propene (C=CC) 365.6; ΔH 690.0 - 678.0 = 12.0 kJ/mol

CCNCC + hydrogen sulfide (S) → CCS + ethylamine (CCN); broken C-N in CCNCC 343.5, S-H in hydrogen sulfide (S) 380.5; formed C-S in CCS 310.7, N-H in ethylamine (CCN) 416.2; ΔH 724.0 - 726.9 = -2.9 kJ/mol